**Calculated electron affinities of radicals (gas phase, 298.15 K, machine-learned potential, ±2 kJ/mol)**

radical                           anion                              electron affinity (kJ/mol)
O=C[CH]C(=O)CC=O                  O=C[CH-]C(=O)CC=O                  313.6
O=C[CH]C(=O)CCO                   O=C[CH-]C(=O)CCO                   311.0
O=CCC(=O)[CH]CO                   O=CCC(=O)[CH-]CO                   250.7
O=C[CH]C(=O)CCc1ccccc1            O=C[CH-]C(=O)CCc1ccccc1            294.7
O=CCC(=O)[CH]Cc1ccccc1            O=CCC(=O)[CH-]Cc1ccccc1            227.8
[O]S(=O)(=O)OCC(=O)CC=O           O=CCC(=O)COS(=O)(=O)[O-]           518.8
O=C[CH]C(=O)CS                    O=C[CH-]C(=O)CS                    308.9
O=CCC(=O)[CH]S                    O=CCC(=O)[CH-]S                    208.1
O=CCC(=O)C[S]                     O=CCC(=O)C[S-]                     273.5
O=NO[CH]C(=O)CF                   O=NO[CH-]C(=O)CF                   221.4
O=NOCC(=O)[CH]F                   O=NOCC(=O)[CH-]F                   219.3
O=NO[CH]C(=O)Cc1ccccc1            O=NO[CH-]C(=O)Cc1ccccc1            206.0
O=NOCC(=O)[CH]c1ccccc1            O=NOCC(=O)[CH-]c1ccccc1            210.3
[N-]=[N+]=NC(=O)[CH]C(=O)CC(N)=O  [N-]=[N+]=NC(=O)[CH-]C(=O)CC(N)=O  353.5
[N-]=[N+]=NC(=O)CC(=O)[CH]C(N)=O  [N-]=[N+]=NC(=O)CC(=O)[CH-]C(N)=O  309.8
[N-]=[N+]=NC(=O)CC(=O)CC([NH])=O  [N-]=[N+]=NC(=O)CC(=O)CC([NH-])=O  336.8